Calculated forces (kcal/mol/Å, ±0.2) and positions (Å), distorted molecules. Atoms in the order of the SMILES, hydrogens last

## O=CC[C@H](O)C=O

Energy above the relaxed shape: 41.8 kcal/mol

atom Fx Fy Fz x y z
O1 12.2 -93.5 28.4 0.548 1.260 1.488
C2 -28.8 60.2 -143.6 0.688 0.011 1.630
C3 30.9 70.4 3.5 0.478 -1.013 0.307
C4 74.3 55.5 152.9 -0.015 -0.107 -0.912
O5 -13.2 45.6 75.7 0.960 0.887 -1.266
C6 -94.6 -51.0 58.7 -1.307 0.445 -0.619
O7 64.8 45.0 -46.2 -2.210 -0.164 0.039
H8 15.5 -12.6 66.4 0.953 -0.556 2.441
H9 -23.5 9.8 19.5 1.454 -1.476 -0.031
H10 -8.9 -12.8 0.3 -0.253 -1.733 0.608
H11 -13.7 -101.9 -137.8 -0.058 -0.654 -1.681
H12 0.9 -51.8 -67.3 0.977 1.537 -0.413
H13 -16.0 37.0 -10.5 -1.456 1.393 -1.050

Bond to hydrogen, length, relaxed length, force on H away from its neighbour:
C2–H8 1.024 1.101 63.6
C3–H9 1.132 1.093 -30.1
C3–H10 1.069 1.092 14.8
C4–H11 0.945 1.093 171.8
O5–H12 1.073 0.963 -84.9
C6–H13 1.052 1.103 39.9

## COC(=O)NC(=S)NC#N

Energy above the relaxed shape: 169.4 kcal/mol

atom Fx Fy Fz x y z
C1 -177.9 155.9 219.5 -0.462 0.749 2.813
O2 142.2 -156.6 -270.2 0.292 0.229 2.044
C3 561.8 -351.5 342.0 -0.198 0.239 0.606
O4 -469.1 305.1 -249.8 -0.955 0.726 0.142
N5 -157.4 171.6 -80.8 0.842 -0.660 0.020
C6 -59.0 12.7 -61.0 0.844 -0.854 -1.314
S7 38.0 -29.3 -23.1 1.693 -1.990 -2.011
N8 145.6 -61.6 -1.3 -0.190 -0.147 -2.057
C9 -33.0 -39.3 -308.8 -0.487 -0.211 -3.292
N10 29.1 26.8 236.5 -0.659 -0.351 -4.599
H11 -36.6 10.7 -29.0 0.059 0.653 3.851
H12 35.4 -6.3 4.5 -1.579 0.439 2.844
H13 -8.1 10.0 23.4 -0.541 1.816 2.527
H14 112.7 -121.7 108.0 1.408 -1.305 0.253
H15 -123.8 73.5 89.9 -0.777 0.174 -1.467

Bond to hydrogen, length, relaxed length, force on H away from its neighbour:
C1–H11 1.165 1.083 -43.1
C1–H12 1.160 1.085 -32.3
C1–H13 1.107 1.086 4.2
N5–H14 0.889 1.006 188.3
N8–H15 0.892 1.019 167.4

## O=C(O)CC(=O)CC(=O)[N+](=O)[O-]

Energy above the relaxed shape: 7.8 kcal/mol

atom Fx Fy Fz x y z
O1 34.2 -1.5 -17.8 0.774 -1.970 -1.466
C2 -54.6 -2.1 17.7 -0.269 -2.116 -0.933
O3 -11.3 51.0 55.7 -1.178 -3.085 -1.263
C4 -34.6 -14.6 -5.5 -0.822 -1.214 0.153
C5 38.3 23.5 57.5 0.165 -0.289 0.702
O6 -7.4 0.4 -48.1 0.382 -0.240 1.923
C7 -36.3 33.0 41.1 0.934 0.650 -0.233
C8 -13.7 -23.9 -18.1 1.122 2.016 0.471
O9 1.7 -1.1 1.5 2.093 2.630 0.710
N10 -0.1 14.1 15.8 -0.269 2.670 0.822
O11 15.2 11.3 3.7 -1.283 2.052 0.485
O12 -9.0 -24.4 -16.0 -0.203 3.736 1.428
H13 28.1 -41.5 -53.4 -0.779 -3.573 -1.924
H14 3.3 5.0 -14.1 -1.245 -1.797 0.993
H15 11.5 -14.3 4.7 -1.642 -0.584 -0.281
H16 -5.4 3.5 -15.3 0.380 0.796 -1.134
H17 40.3 -18.5 -9.4 1.880 0.279 -0.435

Bond to hydrogen, length, relaxed length, force on H away from its neighbour:
O3–H13 0.913 0.966 73.1
C4–H14 1.107 1.087 -14.6
C4–H15 1.121 1.093 -18.3
C7–H16 1.068 1.088 16.2
C7–H17 1.036 1.088 45.3